# Conformers of Oc1ccc(S)nc1, computed (isolated molecules, atoms numbered as in the SMILES, hydrogens last, machine-learned potential, ±0.4 kJ/mol)

conformer	shape	ΔE (kJ/mol)
1	H9-O1-C2-C3 -179°; C4-C5-S6-H12 -180°	0.0
2	H9-O1-C2-C3 -1°; C4-C5-S6-H12 179°	2.2
3	H9-O1-C2-C3 -180°; C4-C5-S6-H12 0°	3.8